# Molecules in contact, calculated (gas phase, best geometry found, against the relaxed molecules far apart, machine-learned potential, ±0.4 kJ/mol)

| pair | interaction energy (kJ/mol) |
| --- | --- |
| OC1CCCC1 with Cc1ccccc1 (toluene) | -21.6 |
| CSCS with CSC (dimethyl sulfide) | -15.4 |
| C#C[SiH2]CO with CSC (dimethyl sulfide) | -17.5 |
| O[C@@H](S)Br with CBr (bromomethane) | -23.9 |
| C=COCC#N with C1CCOC1 (tetrahydrofuran) | -27.8 |
| COCCCCl with CCl (chloromethane) | -13.2 |
| NCC(F)F with CN (methylamine) | -23.9 |
| OCCN1CC1 with FC(F)F (fluoroform) | -18.0 |